# Conformers, calculated (gas phase, atoms numbered as in the SMILES, hydrogens last, from a machine-learned potential, ±0.4 kJ/mol)

## N#C[C@@H]1CC[C@@H](CCO)[C@@H](Cl)C1

conformer  shape                                                                                                                 energy above the lowest (kJ/mol)
1          C5-C6-C7-C8 177°; C6-C7-C8-O9 53°; C7-C8-O9-H23 175°; C2 on C3 equatorial; C7 on C6 equatorial; Cl11 on C10 axial     0.00
2          C5-C6-C7-C8 -154°; C6-C7-C8-O9 -63°; C7-C8-O9-H23 -177°; C2 on C3 equatorial; C7 on C6 equatorial; Cl11 on C10 axial  6.65
3          C5-C6-C7-C8 -180°; C6-C7-C8-O9 171°; C7-C8-O9-H23 174°; C2 on C3 equatorial; C7 on C6 equatorial; Cl11 on C10 axial   7.53
4          C5-C6-C7-C8 -67°; C6-C7-C8-O9 -173°; C7-C8-O9-H23 -63°; C2 on C3 equatorial; C7 on C6 equatorial; Cl11 on C10 axial   9.90
5          C5-C6-C7-C8 -92°; C6-C7-C8-O9 61°; C7-C8-O9-H23 -177°; C2 on C3 axial; C7 on C6 axial; Cl11 on C10 equatorial         13.44

## N#C[C@@H]1CC[C@@H](CCO)[C@H](Cl)C1

conformer  shape                                                                                                                    energy above the lowest (kJ/mol)
1          C5-C6-C7-C8 60°; C6-C7-C8-O9 62°; C7-C8-O9-H23 52°; C2 on C3 equatorial; C7 on C6 equatorial; Cl11 on C10 equatorial     0.00
2          C5-C6-C7-C8 -59°; C6-C7-C8-O9 -53°; C7-C8-O9-H23 -64°; C2 on C3 equatorial; C7 on C6 equatorial; Cl11 on C10 equatorial  0.75
3          C5-C6-C7-C8 -89°; C6-C7-C8-O9 61°; C7-C8-O9-H23 179°; C2 on C3 equatorial; C7 on C6 equatorial; Cl11 on C10 equatorial   2.09
4          C5-C6-C7-C8 79°; C6-C7-C8-O9 -58°; C7-C8-O9-H23 -70°; C2 on C3 equatorial; C7 on C6 equatorial; Cl11 on C10 equatorial   3.19
5          C5-C6-C7-C8 -64°; C6-C7-C8-O9 -177°; C7-C8-O9-H23 59°; C2 on C3 equatorial; C7 on C6 equatorial; Cl11 on C10 equatorial  4.36

## N#C[C@@H]1CC[C@H](CCO)[C@H](Cl)C1

conformer  shape                                                                                                            energy above the lowest (kJ/mol)
1          C5-C6-C7-C8 -178°; C6-C7-C8-O9 -52°; C7-C8-O9-H23 -69°; C2 on C3 axial; C7 on C6 equatorial; Cl11 on C10 axial   0.00
2          C5-C6-C7-C8 180°; C6-C7-C8-O9 -171°; C7-C8-O9-H23 -173°; C2 on C3 axial; C7 on C6 equatorial; Cl11 on C10 axial  6.06
3          C5-C6-C7-C8 88°; C6-C7-C8-O9 -60°; C7-C8-O9-H23 -176°; C2 on C3 axial; C7 on C6 equatorial; Cl11 on C10 axial    7.18
4          C5-C6-C7-C8 65°; C6-C7-C8-O9 60°; C7-C8-O9-H23 -82°; C2 on C3 axial; C7 on C6 equatorial; Cl11 on C10 axial      7.67
5          C5-C6-C7-C8 68°; C6-C7-C8-O9 173°; C7-C8-O9-H23 61°; C2 on C3 axial; C7 on C6 equatorial; Cl11 on C10 axial      8.18

## CC(=O)CC(O)(O)[C@@H]1CO1

conformer  shape                                                                                                                                                        energy above the lowest (kJ/mol)
1          C1-C2-C4-C5 -118°; C2-C4-C5-O6 -64°; C4-C5-O6-H16 43°; C4-C5-O7-H17 171°; C4-C5-C8-C9 -82°; hydrogen bond O6-H···O3 1.97 Å                                   0.00
2          C1-C2-C4-C5 -131°; C2-C4-C5-O6 63°; C4-C5-O6-H16 -163°; C4-C5-O7-H17 37°; C4-C5-C8-C9 133°; hydrogen bond O7-H···O3 1.87 Å                                   3.40
3          C1-C2-C4-C5 123°; C2-C4-C5-O6 -59°; C4-C5-O6-H16 158°; C4-C5-O7-H17 -38°; C4-C5-C8-C9 131°; hydrogen bond O7-H···O3 1.91 Å                                   5.30
4          C1-C2-C4-C5 172°; C2-C4-C5-O6 175°; C4-C5-O6-H16 170°; C4-C5-O7-H17 -60°; C4-C5-C8-C9 -84°; hydrogen bond O6-H···O10 2.19 Å; hydrogen bond O7-H···O3 2.05 Å  8.40